## Conformers (computed, gas phase, atoms numbered as in the SMILES, hydrogens last, from a machine-learned potential, ±0.004 eV)

### C#CCCC(=O)OC(=O)CCC#C

conformer: shape | relative energy (eV)
- 1: C2-C3-C4-C5 180°; C3-C4-C5-O6 -2°; C4-C5-O7-C8 154°; C5-O7-C8-O9 -29°; O7-C8-C10-C11 176° | 0.000
- 2: C2-C3-C4-C5 54°; C3-C4-C5-O6 -133°; C4-C5-O7-C8 -164°; C5-O7-C8-O9 -146°; O7-C8-C10-C11 158° | 0.014
- 3: C2-C3-C4-C5 -180°; C3-C4-C5-O6 1°; C4-C5-O7-C8 -171°; C5-O7-C8-O9 -145°; O7-C8-C10-C11 161° | 0.025
- 4: C2-C3-C4-C5 -179°; C3-C4-C5-O6 1°; C4-C5-O7-C8 -170°; C5-O7-C8-O9 -144°; O7-C8-C10-C11 148° | 0.029
- 5: C2-C3-C4-C5 179°; C3-C4-C5-O6 -17°; C4-C5-O7-C8 43°; C5-O7-C8-O9 14°; O7-C8-C10-C11 131° | 0.033

### C#CCCC(=O)OC(=O)CCC(=O)O

- 1: C2-C3-C4-C5 54°; C3-C4-C5-O6 -131°; C4-C5-O7-C8 -169°; C5-O7-C8-O9 -129°; O7-C8-C10-C11 -129° | 0.000
- 2: C2-C3-C4-C5 -61°; C3-C4-C5-O6 -46°; C4-C5-O7-C8 -171°; C5-O7-C8-O9 -122°; O7-C8-C10-C11 -134° | 0.008
- 3: C2-C3-C4-C5 69°; C3-C4-C5-O6 27°; C4-C5-O7-C8 -39°; C5-O7-C8-O9 -11°; O7-C8-C10-C11 -174° | 0.047
- 4: C2-C3-C4-C5 -54°; C3-C4-C5-O6 142°; C4-C5-O7-C8 152°; C5-O7-C8-O9 -23°; O7-C8-C10-C11 174° | 0.049
- 5: C2-C3-C4-C5 -179°; C3-C4-C5-O6 120°; C4-C5-O7-C8 -176°; C5-O7-C8-O9 -124°; O7-C8-C10-C11 -130° | 0.059

### C#CCCC(=O)OC(=O)CCC(C)=O

- 1: C2-C3-C4-C5 -180°; C3-C4-C5-O6 -4°; C4-C5-O7-C8 153°; C5-O7-C8-O9 -28°; O7-C8-C10-C11 170° | 0.000
- 2: C2-C3-C4-C5 -179°; C3-C4-C5-O6 15°; C4-C5-O7-C8 -30°; C5-O7-C8-O9 -23°; O7-C8-C10-C11 -34° | 0.008
- 3: C2-C3-C4-C5 59°; C3-C4-C5-O6 -120°; C4-C5-O7-C8 -161°; C5-O7-C8-O9 -145°; O7-C8-C10-C11 147° | 0.013
- 4: C2-C3-C4-C5 70°; C3-C4-C5-O6 19°; C4-C5-O7-C8 -166°; C5-O7-C8-O9 -150°; O7-C8-C10-C11 153° | 0.028
- 5: C2-C3-C4-C5 178°; C3-C4-C5-O6 -123°; C4-C5-O7-C8 -165°; C5-O7-C8-O9 -151°; O7-C8-C10-C11 149° | 0.043